Calculated geometry (isolated molecules, Å, at the energy minimum):

CC[C@H]1C[C@H]2C[C@H](O)C[C@@H]2N[C@@H]1SC, C11H21NOS

Rotational constants (GHz): 0.948, 0.370, 0.295

35
CC[C@H]1C[C@H]2C[C@H](O)C[C@@H]2N[C@@H]1SC C11H21NOS
C 2.735 -2.496 -0.509
C 2.166 -1.714 0.668
C 1.173 -0.629 0.259
C -0.045 -1.221 -0.466
C -1.044 -0.130 -0.783
C -2.411 -0.498 -1.342
C -3.263 0.759 -1.092
O -3.349 1.464 -2.328
C -2.509 1.568 -0.006
C -1.425 0.618 0.480
N -0.246 1.229 1.066
C 0.713 0.201 1.470
S 2.050 0.988 2.403
C 2.838 1.952 1.099
H 1.976 -3.092 -1.014
H 3.173 -1.820 -1.247
H 3.518 -3.175 -0.177
H 1.673 -2.399 1.364
H 2.984 -1.252 1.222
H 1.666 0.060 -0.435
H 0.277 -1.732 -1.375
H -0.516 -1.974 0.178
H -0.574 0.600 -1.452
H -2.822 -1.346 -0.789
H -2.411 -0.748 -2.401
H -4.269 0.492 -0.761
H -3.786 2.303 -2.166
H -2.031 2.428 -0.480
H -3.164 1.927 0.788
H -1.876 -0.116 1.173
H -0.485 1.776 1.885
H 0.277 -0.495 2.206
H 2.080 2.465 0.513
H 3.453 1.324 0.457
H 3.473 2.683 1.592

CC[C@H]1C[C@H]2C[C@@H](O)C[C@@H]2N[C@H]1SC, C11H21NOS

Rotational constants (GHz): 0.828, 0.431, 0.325

35
CC[C@H]1C[C@H]2C[C@@H](O)C[C@@H]2N[C@H]1SC C11H21NOS
C 2.546 -1.916 2.498
C 2.498 -1.223 1.142
C 1.077 -1.072 0.603
C 0.246 -0.047 1.387
C -1.139 0.037 0.776
C -2.118 1.096 1.273
C -3.103 1.300 0.102
O -3.154 2.699 -0.168
C -2.519 0.495 -1.079
C -1.055 0.358 -0.707
N -0.305 -0.682 -1.386
C 1.058 -0.774 -0.904
S 2.112 0.713 -1.235
C 1.866 0.820 -3.014
H 2.009 -1.351 3.259
H 3.574 -2.029 2.840
H 2.101 -2.909 2.442
H 3.091 -1.794 0.424
H 2.969 -0.240 1.213
H 0.574 -2.042 0.697
H 0.194 -0.339 2.438
H 0.731 0.933 1.342
H -1.609 -0.951 0.852
H -2.619 0.821 2.199
H -1.603 2.044 1.436
H -4.105 0.945 0.356
H -3.809 2.846 -0.853
H -2.699 0.999 -2.030
H -2.969 -0.499 -1.123
H -0.568 1.339 -0.811
H -0.318 -0.554 -2.390
H 1.542 -1.596 -1.434
H 2.092 -0.132 -3.494
H 2.558 1.572 -3.386
H 0.853 1.132 -3.263

CC[C@H]1C[C@@H]2C[C@H](O)C[C@@H]2N[C@@H]1SC, C11H21NOS

Rotational constants (GHz): 0.741, 0.493, 0.352

35
CC[C@H]1C[C@@H]2C[C@H](O)C[C@@H]2N[C@@H]1SC C11H21NOS
C -3.678 -0.324 0.985
C -2.541 -1.165 0.417
C -1.261 -0.372 0.156
C -0.733 0.253 1.452
C 0.620 0.939 1.305
C 0.595 2.280 0.547
C 1.919 2.373 -0.228
O 1.588 2.370 -1.621
C 2.707 1.120 0.176
C 1.638 0.094 0.527
N 1.085 -0.491 -0.693
C -0.144 -1.230 -0.452
S -0.703 -1.972 -2.010
C 0.733 -2.999 -2.363
H -3.873 0.540 0.347
H -4.596 -0.907 1.043
H -3.459 0.043 1.986
H -2.310 -1.987 1.102
H -2.871 -1.627 -0.513
H -1.486 0.423 -0.566
H -1.460 0.966 1.845
H -0.648 -0.547 2.197
H 1.029 1.115 2.304
H -0.219 2.316 -0.177
H 0.460 3.119 1.228
H 2.468 3.287 0.005
H 2.406 2.410 -2.123
H 3.382 0.780 -0.611
H 3.300 1.339 1.066
H 2.029 -0.722 1.141
H 0.902 0.240 -1.374
H 0.091 -2.045 0.244
H 0.577 -3.433 -3.348
H 0.822 -3.798 -1.630
H 1.632 -2.390 -2.363

CC(=O)Nc1cccc(C(C)C)n1, C10H14N2O

Rotational constants (GHz): 1.509, 0.440, 0.368

27
CC(=O)Nc1cccc(C(C)C)n1 C10H14N2O
C -2.202 -0.415 3.886
C -2.297 -0.708 2.409
O -3.245 -1.297 1.928
N -1.218 -0.277 1.682
C -0.964 -0.422 0.314
C -1.838 -1.054 -0.572
C -1.447 -1.114 -1.900
C -0.234 -0.562 -2.293
C 0.566 0.046 -1.332
C 1.897 0.665 -1.682
C 3.028 -0.048 -0.945
C 1.898 2.157 -1.360
N 0.201 0.112 -0.047
H -3.195 -0.180 4.256
H -1.854 -1.313 4.396
H -1.521 0.402 4.115
H -0.479 0.205 2.165
H -2.768 -1.465 -0.219
H -2.091 -1.591 -2.625
H 0.090 -0.599 -3.323
H 2.042 0.537 -2.757
H 3.053 -1.109 -1.191
H 2.887 0.049 0.131
H 3.991 0.390 -1.209
H 2.853 2.604 -1.635
H 1.107 2.679 -1.898
H 1.739 2.306 -0.293

C=C/C=C(\[SiH3])C(=O)Cc1ccccc1, C12H14OSi

Rotational constants (GHz): 0.820, 0.413, 0.322

28
C=C/C=C(\[SiH3])C(=O)Cc1ccccc1 C12H14OSi
C 0.342 -1.437 3.368
C -0.679 -1.432 2.500
C -0.469 -1.239 1.079
C -1.423 -1.186 0.121
Si -3.283 -1.332 0.329
C -1.051 -0.962 -1.296
O -1.947 -0.858 -2.121
C 0.397 -0.832 -1.730
C 0.979 0.510 -1.350
C 0.296 1.686 -1.664
C 0.829 2.923 -1.321
C 2.051 3.001 -0.661
C 2.738 1.835 -0.346
C 2.202 0.598 -0.689
H 1.360 -1.293 3.029
H 0.183 -1.580 4.426
H -1.691 -1.572 2.855
H 0.571 -1.111 0.792
H -3.599 -1.582 1.750
H -3.791 -2.465 -0.463
H -3.943 -0.081 -0.078
H 0.997 -1.631 -1.295
H 0.402 -0.953 -2.813
H -0.654 1.629 -2.179
H 0.290 3.826 -1.570
H 2.464 3.963 -0.394
H 3.689 1.885 0.164
H 2.742 -0.309 -0.444

C#CCC[C@H](C)C(=O)OC, C8H12O2

Rotational constants (GHz): 1.800, 0.843, 0.744

22
C#CCC[C@H](C)C(=O)OC C8H12O2
C 3.210 0.774 1.308
C 2.337 1.260 0.633
C 1.271 1.808 -0.206
C 0.751 0.793 -1.228
C 0.158 -0.458 -0.597
C -0.224 -1.487 -1.664
C -1.078 -0.122 0.204
O -1.802 0.823 0.010
O -1.309 -1.041 1.155
C -2.505 -0.827 1.911
H 3.980 0.360 1.909
H 0.449 2.144 0.426
H 1.648 2.688 -0.727
H 1.570 0.492 -1.883
H -0.009 1.277 -1.842
H 0.880 -0.907 0.086
H 0.659 -1.774 -2.233
H -0.954 -1.066 -2.355
H -0.648 -2.382 -1.213
H -3.375 -0.864 1.261
H -2.472 0.140 2.406
H -2.537 -1.630 2.639